Electron affinities of radicals, calculated (isolated molecules, 298.15 K, ±0.5 kcal/mol):

radical	anion	electron affinity (kcal/mol)
COC(=O)[C]1CCCCC1CO	COC(=O)[C-]1CCCCC1CO	41.4
CC(=O)COC(=O)[C](O)CO	CC(=O)COC(=O)[C-](O)CO	44.4
COC(=O)C1CCCCC1C[O]	COC(=O)C1CCCCC1C[O-]	47.6
CNc1c(Br)c(C([N]c2nc[nH]n2)OC)c2nn[nH]c2c1F	CNc1c(Br)c(C([N-]c2nc[nH]n2)OC)c2nn[nH]c2c1F	50.5
NC1CC(Cc2ccccc2)CCC1C[O]	NC1CC(Cc2ccccc2)CCC1C[O-]	51.1
[CH2]C(=O)c1[nH]cc2ccccc12	[CH2-]C(=O)c1[nH]cc2ccccc12	51.5
[CH2]C(=O)Oc1cscc1C(C)C	[CH2-]C(=O)Oc1cscc1C(C)C	51.7
[O]CC=NCc1ccccc1	[O-]CC=NCc1ccccc1	55.8
C[N]c1c(Br)c(C(Nc2nc[nH]n2)OC)c2nn[nH]c2c1F	C[N-]c1c(Br)c(C(Nc2nc[nH]n2)OC)c2nn[nH]c2c1F	56.7
CC(=O)[CH]OC(=O)C(O)CO	CC(=O)[CH-]OC(=O)C(O)CO	60.1
CNc1c(Br)c(C(NC2=N[N]C=N2)OC)c2nn[nH]c2c1F	CNc1c(Br)c(C(Nc2nc[n-]n2)OC)c2nn[nH]c2c1F	61.9
[CH2]C(=O)COC(=O)C(O)CO	[CH2-]C(=O)COC(=O)C(O)CO	63.3
COC(=O)[CH]C(=O)ON=COc1ccccc1	COC(=O)[CH-]C(=O)ON=COc1ccccc1	68.1
CC(=O)COC(=O)C(O)C[O]	CC(=O)COC(=O)C(O)C[O-]	70.0
CC(=O)COC(=O)C([O])CO	CC(=O)COC(=O)C([O-])CO	71.6
CNc1c(F)c2c(c(C(Nc3nc[nH]n3)OC)c1Br)N=N[N]2	CNc1c(Br)c(C(Nc2nc[nH]n2)OC)c2nn[n-]c2c1F	83.0
[O]B(O)CCC(Br)C(F)(F)F	[O-]B(O)CCC(Br)C(F)(F)F	84.0